Geometry (calculated, gas phase, Å, at the energy minimum):

23
C10H12O
H 2.6944 -1.2019 0.8898
H 0.3052 -1.8308 0.9710
H -3.7161 0.3896 -0.6536
H 1.6805 -1.4265 -1.3029
C -1.8180 -0.3223 0.2451
H 2.2780 0.5092 0.9629
H -2.5583 1.7133 -0.1935
C 1.7328 -0.4043 -0.9106
C -0.3808 0.1004 0.3079
C 0.5472 -0.7794 1.1466
H 0.4508 -0.5917 2.2136
C 2.7274 0.3424 -1.6614
C 1.9447 -0.4668 0.6072
H -0.3290 1.1281 0.6903
H 4.2712 1.5399 -2.8095
H -1.9781 -1.3123 -0.1634
C 3.5514 0.9813 -2.2652
C 0.3010 0.1489 -1.0589
O -0.1941 0.5273 -2.0858
C -2.8798 0.6937 -0.0444
H -3.5152 -0.5875 1.6621
H -2.3566 0.7400 2.1163
C -2.7588 0.1094 1.3365
SMILES: C#C[C@H]1CC[C@H](C2CC2)C1=O